# Enthalpies of isomers, computed (isolated molecules, 298.15 K)

## C5H10N2O2 (±0.8 kJ/mol)

isomer: enthalpy above the lowest of these (kJ/mol)
- C/N=C(\N)COC(C)=O: 0
- C/N=C(/N)COC(C)=O: 13

## C10H16O (±0.9 kJ/mol)

- C=CC/C=C/[C@H]1C[C@H]1COC: 0
- C=CC/C=C/[C@H]1C[C@@H]1COC: 0
- C=CC/C=C\[C@H]1C[C@@H]1COC: 3
- C=CC/C=C\[C@H]1C[C@H]1COC: 4

## C6H10N2S (±0.8 kJ/mol)

- CCN[C@]1(C#N)C[C@H]1S: 0
- CCN[C@]1(C#N)C[C@@H]1S: 3

## C14H15N3OS (±1.2 kJ/mol)

- N[C@H]1CC[C@@H](C(=O)Nc2cccc3cnccc23)S1: 0
- N[C@H]1CC[C@H](C(=O)Nc2cccc3cnccc23)S1: 1

## C10H15FO (±2 kJ/mol)

- C=C[C@H](F)OC/C=C/C1CCC1: 0
- C=C(CO/C=C/CF)C1CCC1: 15
- C=CC[C@H](C=C)OC/C=C/CF: 16
- C=CO[C@H](/C=C/C1CCC1)CF: 17

## C8H12O2 (±0.8 kJ/mol)

- CCCC(=O)/C=C/CC=O: 0
- CCCC(=O)/C=C\CC=O: 0

## C16H20N2O3 (±1.3 kJ/mol)

- C=C[C@]1(/C=C/c2cc(C(=O)O)ccc2NO)NCC[C@@H]1C: 0
- C=C[C@]1(/C=C/c2cc(C(=O)O)ccc2NO)NCC[C@H]1C: 0
- C=C[C@]1(/C=C\c2cc(C(=O)O)ccc2NO)NCC[C@@H]1C: 1
- C=C[C@]1(/C=C\c2cc(C(=O)O)ccc2NO)NCC[C@H]1C: 2

## C8H12O3 (±0.9 kJ/mol)

- CO[C@H]1CC[C@H]([C@H]2CO2)C1=O: 0
- CO[C@H]1CC[C@H]([C@@H]2CO2)C1=O: 0
- CO[C@H]1CC[C@@H]([C@H]2CO2)C1=O: 1
- CO[C@H]1CC[C@@H]([C@@H]2CO2)C1=O: 3